**Heats of reaction, computed (gas phase, 298.15 K, from a machine-learned potential, ±3 kJ/mol)**

reaction	type	heat of reaction (kJ/mol)	ΔG (kJ/mol)
Oc1ccc(F)cn1 + ClCl = Oc1ncc(F)cc1Cl + Cl	chlorination of the aromatic ring	-109.4	-107.4
Oc1ccc(F)cn1 + O[N+](=O)[O-] = O=[N+]([O-])c1nc(O)ccc1F + O	nitration of the aromatic ring with nitric acid	-94.0	-89.1